# Bonds broken and formed, calculated (gas phase, 298.15 K, bond dissociation enthalpies in kJ/mol, ±2 kJ/mol)

CC(N)C(=O)NCC=O + BrBr (bromine) → CC(N)C(=O)NCBr + O=CBr; broken C-C in CC(N)C(=O)NCC=O 320.9, Br-Br in BrBr (bromine) 192.5; formed C-Br in CC(N)C(=O)NCBr 269.5, C-Br in O=CBr 283.1; ΔH 513.4 - 552.6 = -39.2 kJ/mol